# Conformers of C1=CC[C@@H](c2ccco2)CC1 (computed, gas phase, atoms numbered as in the SMILES, hydrogens last, machine-learned potential, ±0.1 kcal/mol)

conformer: shape | ΔE (kcal/mol)
1: C3-C4-C5-C6 117° | 0.00
2: C3-C4-C5-C6 -116° | 0.07
3: C3-C4-C5-C6 7° | 0.24
4: C3-C4-C5-C6 -132° | 2.00